Conformers of N#CC(=O)CC(=O)B(O)O, computed (isolated molecules, atoms numbered as in the SMILES, hydrogens last, ±0.1 kcal/mol):

conformer: shape, relative energy (kcal/mol)
- 1: C2-C3-C5-C6 171°; C3-C5-C6-O7 117°; C5-C6-B8-O9 173°; C6-B8-O9-H13 0°; C6-B8-O10-H14 -180°, 0.00
- 2: C2-C3-C5-C6 -115°; C3-C5-C6-O7 122°; C5-C6-B8-O9 11°; C6-B8-O9-H13 11°; C6-B8-O10-H14 -2°; hydrogen bond O9-H···O4 1.93 Å; hydrogen bond O10-H···O7 2.29 Å, 2.23
- 3: C2-C3-C5-C6 116°; C3-C5-C6-O7 -104°; C5-C6-B8-O9 148°; C6-B8-O9-H13 179°; C6-B8-O10-H14 -6°; hydrogen bond O10-H···O4 1.89 Å, 3.58
- 4: C2-C3-C5-C6 -80°; C3-C5-C6-O7 -102°; C5-C6-B8-O9 -10°; C6-B8-O9-H13 -10°; C6-B8-O10-H14 2°; hydrogen bond O10-H···O7 2.23 Å, 5.34
- 5: C2-C3-C5-C6 -41°; C3-C5-C6-O7 138°; C5-C6-B8-O9 -2°; C6-B8-O9-H13 178°; C6-B8-O10-H14 -179°, 7.52